Computed conformers of CC(=O)[C@H](F)CC(C)C (gas phase, atoms numbered as in the SMILES, hydrogens last, ±0.1 kcal/mol)

conformer,shape,relative energy (kcal/mol)
1,C1-C2-C4-F5 13°; C2-C4-C6-C7 179°; C4-C6-C7-C8 -177°,0.00
2,C1-C2-C4-F5 25°; C2-C4-C6-C7 -62°; C4-C6-C7-C8 -59°,0.64
3,C1-C2-C4-F5 7°; C2-C4-C6-C7 54°; C4-C6-C7-C8 -170°,0.90
4,C1-C2-C4-F5 5°; C2-C4-C6-C7 -164°; C4-C6-C7-C8 -64°,0.91
5,C1-C2-C4-F5 11°; C2-C4-C6-C7 -166°; C4-C6-C7-C8 -62°,0.94